Conformers (calculated, gas phase, atoms numbered as in the SMILES, hydrogens last, ±0.1 kcal/mol)

**CC(=O)NCOC(=O)CC(F)(F)F**

| conformer | shape | energy above the lowest (kcal/mol) |
| --- | --- | --- |
| 1 | C1-C2-N4-C5 173°; C2-N4-C5-O6 -91°; N4-C5-O6-C7 -68°; C5-O6-C7-O8 1°; O6-C7-C9-C10 -175° | 0.00 |
| 2 | C1-C2-N4-C5 173°; C2-N4-C5-O6 -87°; N4-C5-O6-C7 -68°; C5-O6-C7-O8 -2°; O6-C7-C9-C10 -98° | 0.24 |
| 3 | C1-C2-N4-C5 172°; C2-N4-C5-O6 -89°; N4-C5-O6-C7 -68°; C5-O6-C7-O8 -2°; O6-C7-C9-C10 -109° | 0.27 |
| 4 | C1-C2-N4-C5 -175°; C2-N4-C5-O6 90°; N4-C5-O6-C7 69°; C5-O6-C7-O8 -3°; O6-C7-C9-C10 -90° | 0.40 |
| 5 | C1-C2-N4-C5 -173°; C2-N4-C5-O6 85°; N4-C5-O6-C7 180°; C5-O6-C7-O8 0°; O6-C7-C9-C10 86° | 2.52 |

**CC(=O)NCOC(=O)CC(N)=O**

| conformer | shape | energy above the lowest (kcal/mol) |
| --- | --- | --- |
| 1 | C1-C2-N4-C5 174°; C2-N4-C5-O6 -92°; N4-C5-O6-C7 -70°; C5-O6-C7-O8 2°; O6-C7-C9-C10 -148°; hydrogen bond N11-H···O8 2.01 Å | 0.00 |
| 2 | C1-C2-N4-C5 175°; C2-N4-C5-O6 -91°; N4-C5-O6-C7 -68°; C5-O6-C7-O8 0°; O6-C7-C9-C10 154°; hydrogen bond N11-H···O8 1.99 Å | 0.01 |
| 3 | C1-C2-N4-C5 -175°; C2-N4-C5-O6 69°; N4-C5-O6-C7 -163°; C5-O6-C7-O8 -10°; O6-C7-C9-C10 -80°; hydrogen bond N11-H···O3 2.09 Å | 1.00 |
| 4 | C1-C2-N4-C5 174°; C2-N4-C5-O6 -89°; N4-C5-O6-C7 -70°; C5-O6-C7-O8 2°; O6-C7-C9-C10 70° | 1.51 |
| 5 | C1-C2-N4-C5 173°; C2-N4-C5-O6 -85°; N4-C5-O6-C7 176°; C5-O6-C7-O8 3°; O6-C7-C9-C10 -143°; hydrogen bond N11-H···O8 2.02 Å | 1.92 |

**CC(=O)NCOC(=O)CO**

| conformer | shape | energy above the lowest (kcal/mol) |
| --- | --- | --- |
| 1 | C1-C2-N4-C5 173°; C2-N4-C5-O6 -88°; N4-C5-O6-C7 -69°; C5-O6-C7-O8 1°; O6-C7-C9-O10 -180°; hydrogen bond O10-H···O8 2.09 Å | 0.00 |
| 2 | C1-C2-N4-C5 174°; C2-N4-C5-O6 -90°; N4-C5-O6-C7 -69°; C5-O6-C7-O8 1°; O6-C7-C9-O10 -178°; hydrogen bond O10-H···O8 2.09 Å | 0.01 |
| 3 | C1-C2-N4-C5 175°; C2-N4-C5-O6 -89°; N4-C5-O6-C7 -69°; C5-O6-C7-O8 1°; O6-C7-C9-O10 180°; hydrogen bond O10-H···O8 2.09 Å | 0.02 |
| 4 | C1-C2-N4-C5 174°; C2-N4-C5-O6 -86°; N4-C5-O6-C7 -179°; C5-O6-C7-O8 2°; O6-C7-C9-O10 -177°; hydrogen bond O10-H···O8 2.08 Å | 2.45 |
| 5 | C1-C2-N4-C5 -14°; C2-N4-C5-O6 -76°; N4-C5-O6-C7 178°; C5-O6-C7-O8 0°; O6-C7-C9-O10 179°; hydrogen bond O10-H···O8 2.09 Å | 3.79 |

**CC(=O)NCOC(=O)COC(C)=O**

| conformer | shape | energy above the lowest (kcal/mol) |
| --- | --- | --- |
| 1 | C1-C2-N4-C5 167°; C2-N4-C5-O6 -70°; N4-C5-O6-C7 -67°; C5-O6-C7-O8 -13°; O6-C7-C9-O10 -27° | 0.00 |
| 2 | C1-C2-N4-C5 174°; C2-N4-C5-O6 -89°; N4-C5-O6-C7 -68°; C5-O6-C7-O8 -2°; O6-C7-C9-O10 -173° | 1.45 |
| 3 | C1-C2-N4-C5 178°; C2-N4-C5-O6 -90°; N4-C5-O6-C7 -68°; C5-O6-C7-O8 2°; O6-C7-C9-O10 177° | 1.75 |
| 4 | C1-C2-N4-C5 177°; C2-N4-C5-O6 -93°; N4-C5-O6-C7 -68°; C5-O6-C7-O8 2°; O6-C7-C9-O10 174° | 1.75 |

**CC(=O)NCOC(=O)CP(C)(C)=O**

| conformer | shape | energy above the lowest (kcal/mol) |
| --- | --- | --- |
| 1 | C1-C2-N4-C5 166°; C2-N4-C5-O6 -70°; N4-C5-O6-C7 -67°; C5-O6-C7-O8 -13°; O6-C7-C9-P10 -71° | 0.00 |
| 2 | C1-C2-N4-C5 174°; C2-N4-C5-O6 -76°; N4-C5-O6-C7 -66°; C5-O6-C7-O8 -3°; O6-C7-C9-P10 -77° | 2.16 |
| 3 | C1-C2-N4-C5 178°; C2-N4-C5-O6 -87°; N4-C5-O6-C7 -67°; C5-O6-C7-O8 -1°; O6-C7-C9-P10 -98° | 2.56 |
| 4 | C1-C2-N4-C5 174°; C2-N4-C5-O6 -88°; N4-C5-O6-C7 -70°; C5-O6-C7-O8 4°; O6-C7-C9-P10 65° | 4.08 |
| 5 | C1-C2-N4-C5 -177°; C2-N4-C5-O6 90°; N4-C5-O6-C7 68°; C5-O6-C7-O8 0°; O6-C7-C9-P10 -170° | 4.16 |

**CC(=O)OCC(=O)OCB(O)O**

| conformer | shape | energy above the lowest (kcal/mol) |
| --- | --- | --- |
| 1 | C1-C2-O4-C5 175°; C2-O4-C5-C6 -72°; O4-C5-C6-O7 -9°; C5-C6-O8-C9 179°; C6-O8-C9-B10 175° | 0.00 |
| 2 | C1-C2-O4-C5 -178°; C2-O4-C5-C6 69°; O4-C5-C6-O7 -168°; C5-C6-O8-C9 176°; C6-O8-C9-B10 72°; hydrogen bond O12-H···O7 1.92 Å | 0.16 |
| 3 | C1-C2-O4-C5 174°; C2-O4-C5-C6 -73°; O4-C5-C6-O7 -3°; C5-C6-O8-C9 -176°; C6-O8-C9-B10 -74° | 1.29 |
| 4 | C1-C2-O4-C5 -179°; C2-O4-C5-C6 -174°; O4-C5-C6-O7 -171°; C5-C6-O8-C9 179°; C6-O8-C9-B10 176° | 4.39 |